Molecules in contact (calculated, isolated molecules, best geometry found, against the relaxed molecules far apart, from a machine-learned potential, ±0.004 eV):

| pair | binding energy (eV) | closest contact |
| --- | --- | --- |
| NN1CCCO1 with ethanol (CCO) | 0.354 | O···H 1.96 Å |
| C=NCSC with c1cnc[nH]1 | 0.374 | N···H 1.97 Å |
| pyridine (c1ccncc1) with urea (NC(N)=O) | 0.369 | N···H 2.01 Å |

23
NN1CCCO1 and CCO, binding energy 0.354 eV
N -0.33 0.28 2.24
N -0.56 0.66 0.94
C -1.08 2.03 0.89
C -0.74 2.49 -0.53
C 0.40 1.54 -0.93
O 0.77 0.88 0.27
H 0.04 -0.67 2.22
H 0.36 0.89 2.68
H -0.57 2.64 1.64
H -2.14 2.00 1.10
H -0.43 3.53 -0.54
H -1.59 2.39 -1.20
H 0.05 0.81 -1.66
H 1.28 2.04 -1.30
C 0.58 -2.59 -1.54
C 0.18 -2.56 -0.07
O 1.17 -1.93 0.73
H -0.18 -3.10 -2.13
H 1.53 -3.11 -1.66
H 0.70 -1.58 -1.93
H 0.08 -3.57 0.31
H -0.78 -2.05 0.04
H 1.26 -1.02 0.42

21
C=NCSC and c1cnc[nH]1, binding energy 0.374 eV
C 2.14 1.90 0.59
N 1.61 0.74 0.57
C 2.46 -0.36 0.14
S 1.80 -1.19 -1.31
C 0.58 -2.27 -0.53
H 1.53 2.75 0.88
H 3.18 2.07 0.32
H 2.52 -1.08 0.96
H 3.47 -0.02 -0.11
H 1.07 -2.95 0.17
H -0.19 -1.70 -0.03
H 0.13 -2.85 -1.33
C -1.89 0.54 -0.96
C -3.24 0.47 -0.78
N -3.55 0.50 0.57
C -2.39 0.59 1.17
N -1.35 0.62 0.30
H -1.27 0.54 -1.84
H -4.01 0.39 -1.52
H -2.24 0.63 2.24
H -0.36 0.67 0.51

19
c1ccncc1 and NC(N)=O, binding energy 0.369 eV
C -0.70 2.80 -1.77
C -1.88 2.08 -1.69
C -1.88 0.88 -0.99
N -0.79 0.37 -0.39
C 0.35 1.07 -0.48
C 0.44 2.28 -1.16
H -0.66 3.74 -2.30
H -2.79 2.43 -2.15
H -2.78 0.29 -0.90
H 1.20 0.63 0.01
H 1.38 2.80 -1.19
N 1.79 -3.21 2.04
C 1.31 -2.03 1.50
N -0.04 -2.02 1.28
O 2.05 -1.10 1.23
H 2.73 -3.12 2.40
H 1.17 -3.73 2.64
H -0.51 -2.90 1.20
H -0.39 -1.25 0.71